Heats of reaction (calculated, isolated molecules, 298.15 K, ±0.4 to 0.8 kcal/mol):

reaction	type	ΔH (kcal/mol)
CC(=O)NC1CN1 + chlorine (ClCl) -> CC(=O)NC1NC1Cl + hydrogen chloride (Cl)	chlorination of a saturated carbon	-29.6
CC(=O)NC1CN1 + chlorine (ClCl) -> O=C(CCl)NC1CN1 + hydrogen chloride (Cl)	chlorination of a saturated carbon	-26.8
CC(=O)OC1CN1 + chlorine (ClCl) -> CC(=O)OC1(Cl)CN1 + hydrogen chloride (Cl)	chlorination of a saturated carbon	-28.7
CC(=O)OC1CN1 + water (O) -> acetic acid (CC(=O)O) + OC1CN1	hydrolysis of the C(=O)-O bond	0.2
CC(C)C1CN1 + chlorine (ClCl) -> CC(C)C1(Cl)CN1 + hydrogen chloride (Cl)	chlorination of a saturated carbon	-32.0
CC(C)C1CN1 + chlorine (ClCl) -> CC(C)C1NC1Cl + hydrogen chloride (Cl)	chlorination of a saturated carbon	-30.4
CC1CN1 + chlorine (ClCl) -> CC1NC1Cl + hydrogen chloride (Cl)	chlorination of a saturated carbon	-30.3
CC1CN1 + chlorine (ClCl) -> CC1(Cl)CN1 + hydrogen chloride (Cl)	chlorination of a saturated carbon	-31.7
COc1ccc(C2CN2)cc1 + chlorine (ClCl) -> COc1ccc(C2NC2Cl)cc1 + hydrogen chloride (Cl)	chlorination of a saturated carbon	-30.5
COc1ccc(C2CN2)cc1 + nitric acid (O[N+](=O)[O-]) -> COc1ccc(C2CN2)cc1[N+](=O)[O-] + water (O)	nitration of the aromatic ring with nitric acid	-25.4
CP(C)C1CN1 + chlorine (ClCl) -> CP(CCl)C1CN1 + hydrogen chloride (Cl)	chlorination of a saturated carbon	-26.6
CP(C)C1CN1 + chlorine (ClCl) -> CP(C)C1NC1Cl + hydrogen chloride (Cl)	chlorination of a saturated carbon	-28.9
ClC1CN1 -> C1=CN1 + hydrogen chloride (Cl)	loss of hydrogen chloride	53.0
ClC1CN1 + chlorine (ClCl) -> ClC1(Cl)CN1 + hydrogen chloride (Cl)	chlorination of a saturated carbon	-26.0
Clc1ccc(C2CN2)cc1 + nitric acid (O[N+](=O)[O-]) -> O=[N+]([O-])c1cc(Cl)ccc1C1CN1 + water (O)	nitration of the aromatic ring with nitric acid	-26.8
Clc1ccc(C2CN2)cc1 + chlorine (ClCl) -> Clc1ccc(C2CN2)c(Cl)c1 + hydrogen chloride (Cl)	chlorination of the aromatic ring	-29.0
FC(F)(F)C1CN1 + methane (C) -> CC1CN1 + fluoroform (FC(F)F)	exchange of groups with methane	6.4
FC(F)(F)C1CN1 + chlorine (ClCl) -> FC(F)(F)C1NC1Cl + hydrogen chloride (Cl)	chlorination of a saturated carbon	-28.0
N#CC1CN1 + water (O) -> NC(=O)C1CN1	addition of water to the C≡N bond	-22.3
N#CC1CN1 + chlorine (ClCl) -> N#CC1(Cl)CN1 + hydrogen chloride (Cl)	chlorination of a saturated carbon	-24.7
NC1CN1 + chlorine (ClCl) -> NC1NC1Cl + hydrogen chloride (Cl)	chlorination of a saturated carbon	-29.9
NC1CN1 + chlorine (ClCl) -> NC1(Cl)CN1 + hydrogen chloride (Cl)	chlorination of a saturated carbon	-32.0
O=C(O)C1CN1 + methane (C) -> CC1CN1 + formic acid (O=CO)	exchange of groups with methane	10.1
O=C(O)C1CN1 + methanol (CO) -> COC(=O)C1CN1 + water (O)	esterification with methanol	-5.2